# Bond dissociation enthalpies, computed (isolated molecules, 298.15 K, machine-learned potential, ±0.02 eV)

## Fc1cccc(Cc2ccccc2)c1

bond	radicals formed	bond dissociation enthalpy (eV)
C-H	Fc1cccc([CH]c2ccccc2)c1 + [H] (hydrogen atom)	3.607
C-C	[CH2]c1cccc(F)c1 + [c]1ccccc1 (phenyl radical)	3.926
C-C	Fc1c[c]ccc1 + [CH2]c1ccccc1 (benzyl radical)	3.941
C-H	Fc1cccc(Cc2c[c]ccc2)c1 + [H] (hydrogen atom)	4.880
C-H	Fc1c[c]cc(Cc2ccccc2)c1 + [H] (hydrogen atom)	4.895
C-H	Fc1cccc(Cc2[c]cccc2)c1 + [H] (hydrogen atom)	4.895
C-H	Fc1cccc(Cc2cc[c]cc2)c1 + [H] (hydrogen atom)	4.899
C-H	Fc1cc[c]c(Cc2ccccc2)c1 + [H] (hydrogen atom)	4.922
C-H	Fc1[c]c(Cc2ccccc2)ccc1 + [H] (hydrogen atom)	4.993
C-H	Fc1[c]ccc(Cc2ccccc2)c1 + [H] (hydrogen atom)	5.006
C-F	[F] (fluorine atom) + [c]1cccc(Cc2ccccc2)c1	5.485

## Fc1cccc(Cl)c1

bond	radicals formed	bond dissociation enthalpy (eV)
C-Cl	Fc1c[c]ccc1 + [Cl] (chlorine atom)	4.182
C-H	Fc1c[c]cc(Cl)c1 + [H] (hydrogen atom)	4.911
C-H	Fc1cc[c]c(Cl)c1 + [H] (hydrogen atom)	5.005
C-H	Fc1[c]ccc(Cl)c1 + [H] (hydrogen atom)	5.026
C-H	Fc1[c]c(Cl)ccc1 + [H] (hydrogen atom)	5.078
C-F	[F] (fluorine atom) + Clc1c[c]ccc1	5.465

## Fc1cccc(S)c1

bond	radicals formed	bond dissociation enthalpy (eV)
S-H	Fc1cccc([S])c1 + [H] (hydrogen atom)	3.515
C-S	Fc1c[c]ccc1 + [SH] (sulfanyl radical)	3.798
C-H	Fc1c[c]cc(S)c1 + [H] (hydrogen atom)	4.897
C-H	Fc1cc[c]c(S)c1 + [H] (hydrogen atom)	4.935
C-H	Fc1[c]c(S)ccc1 + [H] (hydrogen atom)	5.003
C-H	Fc1[c]ccc(S)c1 + [H] (hydrogen atom)	5.027
C-F	[F] (fluorine atom) + Sc1c[c]ccc1	5.473

## N#CCc1cccc(Cc2ccccc2)c1

bond	radicals formed	bond dissociation enthalpy (eV)
C-H	N#C[CH]c1cccc(Cc2ccccc2)c1 + [H] (hydrogen atom)	3.560
C-H	N#CCc1cccc([CH]c2ccccc2)c1 + [H] (hydrogen atom)	3.605
C-C	N#CCc1c[c]ccc1 + [CH2]c1ccccc1 (benzyl radical)	3.952
C-C	[CH2]c1cccc(CC#N)c1 + [c]1ccccc1 (phenyl radical)	3.963
C-C	[CH2]C#N + [c]1cccc(Cc2ccccc2)c1	4.140
C-C	[C]#N + [CH2]c1cccc(Cc2ccccc2)c1	4.676
C-H	N#CCc1cccc(Cc2c[c]ccc2)c1 + [H] (hydrogen atom)	4.886
C-H	N#CCc1cccc(Cc2[c]cccc2)c1 + [H] (hydrogen atom)	4.887
C-H	N#CCc1c[c]cc(Cc2ccccc2)c1 + [H] (hydrogen atom)	4.895
C-H	N#CCc1[c]c(Cc2ccccc2)ccc1 + [H] (hydrogen atom)	4.898
C-H	N#CCc1cccc(Cc2cc[c]cc2)c1 + [H] (hydrogen atom)	4.900
C-H	N#CCc1[c]ccc(Cc2ccccc2)c1 + [H] (hydrogen atom)	4.905
C-H	N#CCc1cc[c]c(Cc2ccccc2)c1 + [H] (hydrogen atom)	4.909